# Computed proton affinities (isolated molecules, 298.15 K, ±1.8 kJ/mol)

## CC(=O)[N+](=O)[O-]

ion formed	atom	proton affinity (kJ/mol)
CC(=[OH+])[N+](=O)[O-]	O	695.9

## CSc1csc(F)n1

ion formed	atom	proton affinity (kJ/mol)
CSc1csc(F)[nH+]1	N	873.2
C[SH+]c1csc(F)n1	S	818.2

## NC=COP(=O)(O)O

ion formed	atom	proton affinity (kJ/mol)
[NH3+]C=COP(=O)(O)O	N	906.3

## C#CCOOC

ion formed	atom	proton affinity (kJ/mol)
C#CCO[OH+]C	O	762.1
C#CC[OH+]OC	O	753.1